**Deprotonation enthalpies of SN1CCN(Br)CC1 (computed, isolated molecules, 298.15 K, ±1.9 kJ/mol)**

{"ion_formed": "[S-]N1CCN(Br)CC1", "atom": "S", "deprotonation_enthalpy_kj_per_mol": 1452.5}